## Bonds broken and formed (computed, isolated molecules, 298.15 K, bond dissociation enthalpies in kcal/mol, machine-learned potential, ±0.4 kcal/mol)

CCC(N)=O + hydrogen fluoride, F → CC(F)C(N)=O + hydrogen, [H][H]: ΔH 17.1 kcal/mol
  broken: C-H in CCC(N)=O 93.7, F-H in hydrogen fluoride, F 136.3
  formed: C-F in CC(F)C(N)=O 108.8, H-H in hydrogen, [H][H] 104.1